## Calculated reaction enthalpies from bond strengths (isolated molecules, 298.15 K, bond dissociation enthalpies in kcal/mol, ±0.6 kcal/mol)

CC#Cc1ccc(C#N)cc1 + BrBr → CC#CBr + N#Cc1ccc(Br)cc1
Broken: C-C in CC#Cc1ccc(C#N)cc1 139.9, Br-Br in BrBr 46.0
Formed: C-Br in CC#CBr 95.5, C-Br in N#Cc1ccc(Br)cc1 81.7
ΔH = 185.9 - 177.2 = 8.7 kcal/mol